Vibrations (calculated, isolated molecules, harmonic)

**[SiH3][C@H](Br)C[C@H]1CO1, C4H9BrOSi**

Frequencies (harmonic, cm-1): 59, 85, 143, 158, 228, 234, 291, 412, 487, 522, 659, 696, 722, 798, 865, 934, 940, 953, 960, 970, 1023, 1099, 1112, 1162, 1165, 1184, 1235, 1271, 1289, 1358, 1455, 1470, 1535, 2252, 2261, 2296, 3028, 3079, 3093, 3114, 3150, 3210
Zero-point energy: 317 kJ/mol
Entropy at 298.15 K (vibrations below 60 cm^-1 counted as 60): 396.3 J/(mol K)
Rotational constants (GHz): 2.135, 0.899, 0.716

**[SiH3]C[C@H](Br)C1CC1, C5H11BrSi**

Frequencies (harmonic, cm-1): 76, 97, 142, 162, 183, 231, 273, 325, 434, 530, 602, 670, 756, 782, 807, 845, 890, 944, 947, 956, 966, 972, 1054, 1064, 1081, 1130, 1134, 1171, 1201, 1224, 1242, 1262, 1330, 1436, 1459, 1475, 1517, 2245, 2254, 2263, 3041, 3083, 3098, 3144, 3150, 3165, 3232, 3246
Zero-point energy: 379 kJ/mol
Entropy at 298.15 K (vibrations below 60 cm^-1 counted as 60): 400.8 J/(mol K)
Rotational constants (GHz): 1.857, 0.883, 0.622

**[SiH3]C[C@H](Br)c1ccc(Cl)cc1, C8H10BrClSi**

Frequencies (harmonic, cm-1): 30, 46, 82, 116, 131, 151, 182, 231, 281, 327, 376, 413, 454, 515, 539, 600, 640, 657, 667, 730, 773, 801, 839, 847, 888, 941, 961, 963, 968, 983, 1034, 1049, 1118, 1121, 1152, 1190, 1198, 1217, 1258, 1308, 1325, 1376, 1442, 1457, 1531, 1622, 1646, 2244, 2258, 2265, 3047, 3095, 3114, 3181, 3185, 3214, 3214
Zero-point energy: 401 kJ/mol
Entropy at 298.15 K (vibrations below 60 cm^-1 counted as 60): 467.0 J/(mol K)
Rotational constants (GHz): 0.858, 0.311, 0.251